# Conformers, computed (isolated molecules, atoms numbered as in the SMILES, hydrogens last, machine-learned potential, ±0.4 kJ/mol)

## C[C@H](c1ccccc1)[C@H]1CCC[C@H]2CCC[C@H]21

conformer	shape	ΔE (kJ/mol)
1	C1-C2-C3-C4 118°; C1-C2-C9-C10 -180°; C2 on C9 equatorial; C14 on C13 equatorial; C16 on C17 axial	0.0
2	C1-C2-C3-C4 -29°; C1-C2-C9-C10 -55°; C2 on C9 equatorial; C14 on C13 equatorial; C16 on C17 axial	9.0
3	C1-C2-C3-C4 -55°; C1-C2-C9-C10 70°; C2 on C9 equatorial; C14 on C13 equatorial; C16 on C17 axial	10.6
4	C1-C2-C3-C4 -62°; C1-C2-C9-C10 179°	15.7

## C[C@H](c1ccccc1)[C@H]1CCC[C@H]2CCC[C@@H]21

conformer	shape	ΔE (kJ/mol)
1	C1-C2-C3-C4 -46°; C1-C2-C9-C10 67°; C2 on C9 equatorial; C14 on C13 equatorial; C16 on C17 equatorial	0.0
2	C1-C2-C3-C4 -12°; C1-C2-C9-C10 -73°; C2 on C9 equatorial; C14 on C13 equatorial; C16 on C17 equatorial	4.3
3	C1-C2-C3-C4 -63°; C1-C2-C9-C10 176°; C2 on C9 equatorial; C14 on C13 equatorial; C16 on C17 equatorial	7.8
4	C1-C2-C3-C4 -67°; C1-C2-C9-C10 -175°	23.8